# Calculated electron affinities of radicals (gas phase, 298.15 K, ±0.03 eV)

radical                                                   anion                                                      electron affinity (eV)
CC(=Nc1ccsc1)C1CC[N]CCC1C(F)F                             CC(=Nc1ccsc1)C1CC[N-]CCC1C(F)F                             1.311
[CH2]C(=O)C#Cc1nnoc1C(=O)OCOC(C)=O                        [CH2-]C(=O)C#Cc1nnoc1C(=O)OCOC(C)=O                        2.952
[CH2]C(=O)OCOC(=O)c1onnc1C#CC(C)=O                        [CH2-]C(=O)OCOC(=O)c1onnc1C#CC(C)=O                        2.815
[CH2]C(=O)C#Cn1cncc1CC(C)C                                [CH2-]C(=O)C#Cn1cncc1CC(C)C                                2.578
[CH2]C(=O)C(=O)OCc1ccccc1                                 [CH2-]C(=O)C(=O)OCc1ccccc1                                 2.396
[CH2]C(=O)C(C)(C)C1CCC(N(C)CS(N)(=O)=O)CC([Si](C)(C)C)C1  [CH2-]C(=O)C(C)(C)C1CCC(N(C)CS(N)(=O)=O)CC([Si](C)(C)C)C1  2.795
CC(=O)C(C)(C)C1CCC(N(C)[CH]S(N)(=O)=O)CC([Si](C)(C)C)C1   CC(=O)C(C)(C)C1CCC(N(C)[CH-]S(N)(=O)=O)CC([Si](C)(C)C)C1   1.684
CC(=O)C(C)(C)C1CCC(N(C)CS([NH])(=O)=O)CC([Si](C)(C)C)C1   CC(=O)C(C)(C)C1CCC(N(C)CS([NH-])(=O)=O)CC([Si](C)(C)C)C1   3.607
[CH2]C(=O)C(C)(C)c1ccncc1                                 [CH2-]C(=O)C(C)(C)c1ccncc1                                 2.195
[CH2]C(=O)C(C)(Oc1noc(F)n1)C(C#N)C(F)(F)F                 [CH2-]C(=O)C(C)(Oc1noc(F)n1)C(C#N)C(F)(F)F                 2.918
CC(=O)C(C)(Oc1noc(F)n1)[C](C#N)C(F)(F)F                   CC(=O)C(C)(Oc1noc(F)n1)[C-](C#N)C(F)(F)F                   3.281
[CH2]C(=O)C(C)(n1cncn1)C1(CO)OCCC1O                       [CH2-]C(=O)C(C)(n1cncn1)C1(CO)OCCC1O                       3.020
CC(=O)C(C)(n1cncn1)C1(CO)OCCC1[O]                         CC(=O)C(C)(n1cncn1)C1(CO)OCCC1[O-]                         3.274
[CH2]C(=O)C(F)(F)C1CCC(CNc2ccc(NOP(C)C)o2)CC1             [CH2-]C(=O)C(F)(F)C1CCC(CNc2ccc(NOP(C)C)o2)CC1             2.550
CC(=O)C(F)(F)C1CCC(CNc2ccc([N]OP(C)C)o2)CC1               CC(=O)C(F)(F)C1CCC(CNc2ccc([N-]OP(C)C)o2)CC1               1.337
[CH2]C(=O)C(NC(=O)c1cocc1NOC#N)C(=O)c1nnns1               [CH2-]C(=O)C(NC(=O)c1cocc1NOC#N)C(=O)c1nnns1               3.397
CC(=O)[C](NC(=O)c1cocc1NOC#N)C(=O)c1nnns1                 CC(=O)[C-](NC(=O)c1cocc1NOC#N)C(=O)c1nnns1                 3.685
CC(=O)C([N]C(=O)c1cocc1NOC#N)C(=O)c1nnns1                 CC(=O)C([N-]C(=O)c1cocc1NOC#N)C(=O)c1nnns1                 4.451
CC(=O)C(NC(=O)c1cocc1[N]OC#N)C(=O)c1nnns1                 CC(=O)C(NC(=O)c1cocc1[N-]OC#N)C(=O)c1nnns1                 2.900